Reaction energies, computed (isolated molecules, 298.15 K, from a machine-learned potential, ±1.1 kcal/mol)

reaction,ΔH (kcal/mol),Gibbs energy of reaction (kcal/mol),log10 K
O=C(Nc1ccc2c(c1)CCSCC2)c1cncnc1 + O[N+](=O)[O-] = O=C(Nc1cc2c(c([N+](=O)[O-])c1)CCSCC2)c1cncnc1 + O,-26.7,-25.1,18.4
O=C(Nc1ccc2c(c1)CCSCC2)c1cncnc1 + ClCl = O=C(Nc1cc2c(cc1Cl)CCSCC2)c1cncnc1 + Cl,-30.5,-29.8,21.9
O=C(Nc1ccc2c(c1)OCCC2)c1nccc2ncncc12 + ClCl = O=C(Nc1ccc2c(c1)OCCC2Cl)c1nccc2ncncc12 + Cl,-31.1,-30.2,22.1
O=C(Nc1ccc2c(c1)OCCC2)c1nccc2ncncc12 + C = Cc1nccc2ncncc12 + O=CNc1ccc2c(c1)OCCC2,9.4,6.0,-4.4
O=C(Nc1ccc2c(c1)ncn2B(O)O)C1(Br)CC1 + C = CC1(Br)CC1 + O=CNc1ccc2c(c1)ncn2B(O)O,8.9,5.9,-4.3
O=C(Nc1ccc2c(c1)ncn2B(O)O)C1(Br)CC1 + O[N+](=O)[O-] = O=C(Nc1cc2ncn(B(O)O)c2cc1[N+](=O)[O-])C1(Br)CC1 + O,-29.6,-27.4,20.1
O=C(Nc1ccc2ccccc2c1)c1cc2cnnnc2cn1 + O[N+](=O)[O-] = O=C(Nc1ccc2cc([N+](=O)[O-])ccc2c1)c1cc2cnnnc2cn1 + O,-30.8,-29.1,21.3
O=C(Nc1ccc2ccccc2c1)c1cc2cnnnc2cn1 + O = Nc1ccc2ccccc2c1 + O=C(O)c1cc2cnnnc2cn1,7.6,5.2,-3.8
O=C(Nc1ccc2ccccc2n1)c1scnc1F + C = Cc1scnc1F + O=CNc1ccc2ccccc2n1,8.4,5.1,-3.7
O=C(Nc1ccc2ccccc2n1)c1scnc1F + O = Nc1ccc2ccccc2n1 + O=C(O)c1scnc1F,4.1,1.8,-1.3
O=C(Nc1ccc2ccncc2c1)NC1CCCCN1 + ClCl = O=C(Nc1ccc2ccnc(Cl)c2c1)NC1CCCCN1 + Cl,-28.8,-28.7,21.1
O=C(Nc1ccc2ccncc2c1)NC1CCCCN1 + ClCl = O=C(Nc1ccc2ccncc2c1)NC1NCCCC1Cl + Cl,-30.7,-29.8,21.8
O=C(Nc1ccc2oc(OC3CCOCN3)nc2c1)c1ccsc1 + ClCl = O=C(Nc1ccc2oc(OC3NCOCC3Cl)nc2c1)c1ccsc1 + Cl,-27.9,-27.0,19.8
O=C(Nc1ccc2oc(OC3CCOCN3)nc2c1)c1ccsc1 + O[N+](=O)[O-] = O=C(Nc1ccc2oc(OC3CCOCN3)nc2c1)c1ccsc1[N+](=O)[O-] + O,-20.9,-18.5,13.6
O=C(Nc1cccc(B(O)O)c1)NC12CCCSC1CCC2 + O = Nc1cccc(B(O)O)c1 + O=C(O)NC12CCCSC1CCC2,4.2,1.0,-0.7
O=C(Nc1cccc(B(O)O)c1)NC12CCCSC1CCC2 + ClCl = O=C(Nc1cccc(B(O)O)c1)NC12CCCSC1(Cl)CCC2 + Cl,-27.9,-26.9,19.7
O=C(Nc1cccc(Cl)c1)Nc1cnccn1 + ClCl = O=C(Nc1ccc(Cl)c(Cl)c1)Nc1cnccn1 + Cl,-27.0,-26.3,19.3
O=C(Nc1cccc(Cl)c1)Nc1cnccn1 + O = Nc1cnccn1 + O=C(O)Nc1cccc(Cl)c1,2.2,0.0,-0.0
O=C(Nc1cccc2c1NC2)NC1CCCCC1 + O = Nc1cccc2c1NC2 + O=C(O)NC1CCCCC1,1.9,-1.1,0.8
O=C(Nc1cccc2c1NC2)NC1CCCCC1 + ClCl = O=C(Nc1ccc(Cl)c2c1NC2)NC1CCCCC1 + Cl,-29.9,-29.7,21.8
O=C(Nc1cccc2cccnc12)c1cccnc1 + ClCl = O=C(Nc1cccc2cccnc12)c1ccc(Cl)nc1 + Cl,-30.6,-30.0,22.0
O=C(Nc1cccc2cccnc12)c1cccnc1 + O[N+](=O)[O-] = O=C(Nc1cccc2c([N+](=O)[O-])ccnc12)c1cccnc1 + O,-24.3,-22.8,16.7
O=C(Nc1cccc2nccnc12)c1ccccc1 + ClCl = O=C(Nc1cccc2nc(Cl)cnc12)c1ccccc1 + Cl,-30.5,-29.9,21.9
O=C(Nc1cccc2nccnc12)c1ccccc1 + C = Cc1ccccc1 + O=CNc1cccc2nccnc12,8.9,5.5,-4.1